Conformers, computed (gas phase, atoms numbered as in the SMILES, hydrogens last, ±0.004 eV)

CC(C)CN(C)/C=C/Oc1ccccc1

conformer,shape,relative energy (eV)
1,C1-C2-C4-N5 178°; C2-C4-N5-C6 -60°; C4-N5-C7-C8 -152°; C7-C8-O9-C10 126°; C8-O9-C10-C11 -14°,0.000
2,C1-C2-C4-N5 -57°; C2-C4-N5-C6 89°; C4-N5-C7-C8 155°; C7-C8-O9-C10 -124°; C8-O9-C10-C11 -166°,0.036
3,C1-C2-C4-N5 62°; C2-C4-N5-C6 -82°; C4-N5-C7-C8 -162°; C7-C8-O9-C10 126°; C8-O9-C10-C11 169°,0.072
4,C1-C2-C4-N5 63°; C2-C4-N5-C6 110°; C4-N5-C7-C8 16°; C7-C8-O9-C10 131°; C8-O9-C10-C11 -15°,0.102

CC(C)CN(C)/C=C/c1ccc(C(F)(F)F)cc1

conformer,shape,relative energy (eV)
1,C1-C2-C4-N5 -177°; C2-C4-N5-C6 63°; C4-N5-C7-C8 158°; C7-C8-C9-C10 -20°; C11-C12-C13-F14 142°,0.000
2,C1-C2-C4-N5 175°; C2-C4-N5-C6 -78°; C4-N5-C7-C8 166°; C7-C8-C9-C10 -11°; C11-C12-C13-F14 -149°,0.035
3,C1-C2-C4-N5 -55°; C2-C4-N5-C6 93°; C4-N5-C7-C8 163°; C7-C8-C9-C10 168°; C11-C12-C13-F14 1°,0.041
4,C1-C2-C4-N5 -173°; C2-C4-N5-C6 -126°; C4-N5-C7-C8 -6°; C7-C8-C9-C10 -163°; C11-C12-C13-F14 31°,0.057
5,C1-C2-C4-N5 -64°; C2-C4-N5-C6 84°; C4-N5-C7-C8 170°; C7-C8-C9-C10 -14°; C11-C12-C13-F14 -176°,0.057